A distorted molecule, calculated positions (Å) and forces (eV/Å, ±0.009). Atoms in the order of the SMILES, hydrogens last

C#CC(=C)/C=C/C(=O)O

Energy above the relaxed shape: 0.18 eV

| atom | x (Å) | y (Å) | z (Å) | Fx (eV/Å) | Fy (eV/Å) | Fz (eV/Å) |
| --- | --- | --- | --- | --- | --- | --- |
| C1 | 0.25 | 2.52 | -1.60 | 0.00 | -0.02 | 0.00 |
| C2 | 0.01 | 1.34 | -1.52 | -0.01 | 0.00 | 0.00 |
| C3 | -0.28 | -0.06 | -1.38 | 0.01 | 0.01 | 0.00 |
| C4 | -0.65 | -0.80 | -2.44 | 0.00 | -0.03 | 0.00 |
| C5 | -0.16 | -0.66 | -0.06 | 0.00 | 0.04 | -0.01 |
| C6 | 0.21 | 0.00 | 1.05 | -0.02 | -0.06 | 0.00 |
| C7 | 0.29 | -0.73 | 2.33 | -0.03 | 0.02 | -0.16 |
| O8 | 0.06 | -1.90 | 2.50 | 0.03 | 0.08 | 0.03 |
| O9 | 0.66 | 0.09 | 3.34 | -0.18 | 2.71 | -4.08 |
| H10 | 0.47 | 3.55 | -1.69 | 0.00 | 0.01 | 0.00 |
| H11 | -0.75 | -0.37 | -3.42 | 0.00 | 0.01 | 0.00 |
| H12 | -0.86 | -1.85 | -2.31 | 0.00 | 0.02 | 0.00 |
| H13 | -0.38 | -1.72 | 0.02 | 0.00 | -0.03 | 0.00 |
| H14 | 0.44 | 1.05 | 1.05 | 0.01 | 0.01 | 0.00 |
| H15 | 0.69 | -0.42 | 4.07 | 0.20 | -2.77 | 4.22 |